**Vibrations, calculated (isolated molecules, harmonic)**

O=C(O)[C@H]1COC[C@]2(COc3cccnc3)SCC[C@H]12, C14H17NO4S

Frequencies (harmonic, cm-1): 24, 28, 38, 40, 82, 98, 128, 143, 174, 194, 216, 233, 239, 295, 311, 339, 376, 394, 419, 458, 480, 501, 509, 519, 575, 604, 612, 625, 646, 677, 704, 712, 720, 750, 817, 834, 853, 883, 900, 906, 946, 950, 959, 993, 995, 999, 1006, 1033, 1045, 1053, 1069, 1086, 1098, 1121, 1127, 1144, 1165, 1174, 1191, 1201, 1220, 1227, 1261, 1265, 1271, 1294, 1297, 1299, 1317, 1328, 1349, 1355, 1369, 1372, 1390, 1402, 1420, 1434, 1460, 1494, 1499, 1508, 1512, 1518, 1526, 1622, 1639, 1810, 2983, 3010, 3018, 3058, 3068, 3074, 3079, 3086, 3098, 3104, 3122, 3129, 3181, 3195, 3198, 3211, 3766
Zero-point energy: 189.1 kcal/mol
Entropy at 298.15 K (vibrations below 60 cm^-1 counted as 60): 566.5 J/(mol K)
Rotational constants (GHz): 0.541, 0.177, 0.160

O=C(O)[C@H]1COC[C@@]2(COc3cccnc3)SCC[C@H]12, C14H17NO4S

Frequencies (harmonic, cm-1): 24, 31, 37, 49, 84, 106, 119, 145, 154, 197, 212, 236, 262, 289, 317, 338, 372, 409, 418, 442, 451, 499, 514, 520, 560, 595, 610, 620, 631, 671, 696, 719, 751, 767, 817, 838, 848, 880, 903, 932, 945, 948, 962, 980, 990, 994, 1018, 1033, 1046, 1055, 1077, 1089, 1093, 1119, 1127, 1149, 1155, 1176, 1196, 1211, 1220, 1235, 1256, 1265, 1274, 1293, 1302, 1307, 1317, 1327, 1340, 1363, 1369, 1379, 1398, 1406, 1423, 1446, 1460, 1496, 1500, 1503, 1509, 1513, 1525, 1622, 1639, 1810, 2988, 3010, 3019, 3027, 3059, 3074, 3080, 3088, 3114, 3123, 3136, 3140, 3180, 3195, 3199, 3212, 3762
Zero-point energy: 189.2 kcal/mol
Entropy at 298.15 K (vibrations below 60 cm^-1 counted as 60): 566.8 J/(mol K)
Rotational constants (GHz): 0.550, 0.176, 0.159

O=C(O)[C@H]1COC[C@@]2(COc3cccnc3)SCC[C@@H]12, C14H17NO4S

Frequencies (harmonic, cm-1): 20, 34, 39, 56, 72, 111, 124, 139, 156, 199, 228, 237, 245, 277, 313, 358, 381, 404, 422, 447, 481, 492, 512, 515, 546, 557, 614, 626, 647, 666, 702, 719, 751, 768, 806, 821, 847, 862, 917, 924, 940, 957, 964, 983, 989, 995, 1008, 1032, 1034, 1061, 1075, 1096, 1104, 1121, 1138, 1144, 1152, 1188, 1193, 1210, 1222, 1227, 1257, 1262, 1286, 1287, 1310, 1313, 1321, 1328, 1351, 1355, 1361, 1378, 1394, 1404, 1416, 1435, 1468, 1487, 1498, 1505, 1508, 1513, 1521, 1626, 1636, 1810, 3004, 3024, 3025, 3049, 3053, 3054, 3069, 3083, 3098, 3104, 3129, 3133, 3175, 3184, 3203, 3219, 3766
Zero-point energy: 189.1 kcal/mol
Entropy at 298.15 K (vibrations below 60 cm^-1 counted as 60): 567.3 J/(mol K)
Rotational constants (GHz): 0.477, 0.192, 0.175

NC(=O)c1ccccc1[N+](=O)[O-], C7H6N2O3

Frequencies (harmonic, cm-1): 38, 53, 108, 166, 226, 252, 318, 374, 403, 405, 433, 511, 591, 618, 618, 674, 724, 742, 771, 793, 800, 867, 898, 983, 1014, 1061, 1096, 1121, 1165, 1168, 1182, 1292, 1326, 1392, 1414, 1479, 1520, 1582, 1621, 1641, 1654, 1752, 3198, 3209, 3218, 3224, 3579, 3718
Zero-point energy: 81.5 kcal/mol
Entropy at 298.15 K (vibrations below 60 cm^-1 counted as 60): 416.7 J/(mol K)
Rotational constants (GHz): 1.141, 1.070, 0.607

CC(C)CSCc1ccccc1, C11H16S

Frequencies (harmonic, cm-1): 23, 38, 51, 100, 119, 198, 228, 233, 268, 313, 343, 344, 407, 410, 429, 480, 572, 627, 703, 710, 752, 785, 814, 825, 856, 859, 906, 932, 936, 970, 976, 987, 1005, 1018, 1049, 1094, 1108, 1142, 1168, 1178, 1198, 1204, 1227, 1251, 1271, 1287, 1334, 1360, 1362, 1374, 1403, 1419, 1460, 1475, 1490, 1496, 1498, 1509, 1518, 1532, 1633, 1652, 3025, 3025, 3029, 3038, 3056, 3089, 3098, 3103, 3107, 3109, 3122, 3169, 3176, 3187, 3196, 3207
Zero-point energy: 152.5 kcal/mol
Entropy at 298.15 K (vibrations below 60 cm^-1 counted as 60): 468.1 J/(mol K)
Rotational constants (GHz): 1.318, 0.516, 0.423

C[S@](=O)BCc1ccc(C#N)cc1, C9H10BNOS

Frequencies (harmonic, cm-1): 27, 53, 77, 93, 130, 148, 167, 218, 256, 286, 329, 340, 405, 409, 419, 461, 548, 560, 618, 655, 682, 692, 735, 783, 820, 842, 853, 872, 957, 964, 979, 1000, 1005, 1041, 1071, 1092, 1135, 1154, 1183, 1205, 1219, 1227, 1319, 1332, 1349, 1445, 1453, 1471, 1483, 1540, 1604, 1652, 2280, 2656, 3049, 3084, 3153, 3156, 3162, 3185, 3186, 3208, 3211
Zero-point energy: 108.2 kcal/mol
Entropy at 298.15 K (vibrations below 60 cm^-1 counted as 60): 477.1 J/(mol K)
Rotational constants (GHz): 1.433, 0.385, 0.347